Calculated forces (±0.9 kJ/mol/Å), one bond to hydrogen stretched or pressed. Atoms in the order of the SMILES, hydrogens last

| molecule | bond | relaxed length (Å) | length (Å) | force on H, away from its neighbour (kJ/mol/Å) | energy above the relaxed shape (kJ/mol) |
| --- | --- | --- | --- | --- | --- |
| C/N=C/CC1CCC1 | C8–H21 | 1.090 | 1.003 | 356.4 | 14.4 |
| C=C[C@@H](CC#N)C[C@@H](C=C)OC(F)(F)F | C8–H24 | 1.093 | 1.202 | -249.2 | 15.1 |
| NCC[SiH2]C=O | C3–H12 | 1.092 | 1.309 | -378.0 | 50.7 |
| CB[SiH3] | C1–H5 | 1.088 | 1.001 | 362.6 | 14.6 |
| O=C1N[C@@H](C(F)F)[C@H]1CCl | C5–H13 | 1.088 | 1.000 | 365.6 | 14.7 |
| CC(=O)NNC(=S)NN(C)C | C10–H20 | 1.087 | 1.196 | -257.8 | 15.5 |
| CC#CC[C@@H](C)OC(=O)Cc1ccc(C#N)cc1 | C17–H32 | 1.081 | 0.996 | 371.4 | 14.6 |
| CC(C)[C@H]1[C@@H]2C=CC=C[C@@H]21 | C8–H22 | 1.082 | 0.995 | 372.7 | 14.8 |